Interaction energies (computed, gas phase, molecules kept rigid in the shapes that they have in contact, zero with the same shapes far apart, machine-learned potential, ±0.1 kcal/mol):

**CCNC(C)=O and ethylene oxide, C1CO1, H···O**

distance (Å): interaction energy (kcal/mol)
1.62: -2.2
1.82: -5.6
2.02: -6.3
2.22: -6.0
2.42: -5.2
2.72: -4.0
3.02: -3.0
3.52: -1.8
4.02: -1.2
5.02: -0.5
6.02: -0.3
8.02: -0.1

**fluoroform, FC(F)F and butane, CCCC, C···C**

3.27: -0.4
3.47: -1.5
3.67: -1.7
3.87: -1.6
4.07: -1.4
4.37: -1.0
4.67: -0.7
5.17: -0.4
5.67: -0.2
6.67: -0.1
7.67: 0.0
9.67: 0.0

**water, O and chloroform, ClC(Cl)Cl, O···Cl**

2.97: -2.3
3.17: -3.9
3.37: -4.3
3.57: -4.0
3.77: -3.6
4.07: -2.7
4.37: -2.0
4.87: -1.2
5.37: -0.8
6.37: -0.3
7.37: -0.2
9.37: -0.1

**N#C/C=N/CO and acetaldehyde, CC=O, H···O**

1.59: -4.4
1.79: -8.3
1.99: -9.1
2.19: -8.7
2.39: -7.8
2.69: -6.3
2.99: -5.0
3.49: -3.5
3.99: -2.5
4.99: -1.4
5.99: -0.8
7.99: -0.3

**methanethiol, CS and phenol, Oc1ccccc1, S···H**

2.04: -2.8
2.24: -5.6
2.44: -6.2
2.64: -5.9
2.84: -5.1
3.14: -4.0
3.44: -3.0
3.94: -1.8
4.44: -1.1
5.44: -0.5
6.44: -0.2
8.44: -0.1

**methylamine, CN and fluorobenzene, Fc1ccccc1, C···C**

3.24: -1.3
3.44: -2.7
3.64: -3.0
3.84: -2.8
4.04: -2.5
4.34: -1.9
4.64: -1.4
5.14: -0.8
5.64: -0.5
6.64: -0.2
7.64: -0.1
9.64: 0.0